Conformers (calculated, gas phase, atoms numbered as in the SMILES, hydrogens last, machine-learned potential, ±0.1 kcal/mol):

C[Si](C)(C)[C@H]1C[C@H]1/C=C\C(=O)O

| conformer | shape | ΔE (kcal/mol) |
| --- | --- | --- |
| 1 | C1-Si2-C5-C6 -131°; C6-C7-C8-C9 -152°; C8-C9-C10-O11 0°; C9-C10-O12-H28 180° | 0.00 |
| 2 | C1-Si2-C5-C6 -14°; C6-C7-C8-C9 -152°; C8-C9-C10-O11 -2°; C9-C10-O12-H28 180° | 0.00 |
| 3 | C1-Si2-C5-C6 -8°; C6-C7-C8-C9 -151°; C8-C9-C10-O11 178°; C9-C10-O12-H28 180° | 1.43 |
| 4 | C1-Si2-C5-C6 105°; C6-C7-C8-C9 -153°; C8-C9-C10-O11 178°; C9-C10-O12-H28 -180° | 1.43 |
| 5 | C1-Si2-C5-C6 -147°; C6-C7-C8-C9 173°; C8-C9-C10-O11 155°; C9-C10-O12-H28 -2° | 5.38 |

C[Si](C)(C)[C@H]1C[C@@H]1/C=C/C(=O)O

| conformer | shape | ΔE (kcal/mol) |
| --- | --- | --- |
| 1 | C1-Si2-C5-C6 82°; C6-C7-C8-C9 148°; C8-C9-C10-O11 0°; C9-C10-O12-H28 180° | 0.00 |
| 2 | C1-Si2-C5-C6 -35°; C6-C7-C8-C9 -35°; C8-C9-C10-O11 0°; C9-C10-O12-H28 180° | 1.95 |
| 3 | C1-Si2-C5-C6 -161°; C6-C7-C8-C9 -74°; C8-C9-C10-O11 -1°; C9-C10-O12-H28 180° | 2.04 |
| 4 | C1-Si2-C5-C6 -27°; C6-C7-C8-C9 3°; C8-C9-C10-O11 -179°; C9-C10-O12-H28 -180° | 2.40 |
| 5 | C1-Si2-C5-C6 -154°; C6-C7-C8-C9 -36°; C8-C9-C10-O11 0°; C9-C10-O12-H28 0° | 7.34 |